Bonds broken and formed, computed (isolated molecules, 298.15 K, bond dissociation enthalpies in kJ/mol, ±2 kJ/mol)

COC(=O)C(O)C=CCCl + chlorine (ClCl) -> COC(=O)C(O)C=CC(Cl)Cl + hydrogen chloride (Cl); broken C-H in COC(=O)C(O)C=CCCl 350.1, Cl-Cl in chlorine (ClCl) 242.0; formed C-Cl in COC(=O)C(O)C=CC(Cl)Cl 272.2, H-Cl in hydrogen chloride (Cl) 431.1; ΔH 592.1 - 703.3 = -111.2 kJ/mol